Geometry and vibrations (calculated, isolated molecules, Å, at the energy minimum)

**NCc1cccc(C(=O)OC[N+](=O)[O-])c1, C9H10N2O4**

25
NCc1cccc(C(=O)OC[N+](=O)[O-])c1
N -0.931 4.126 0.790
C -1.621 2.999 0.165
C -1.003 1.696 0.601
C -0.728 1.463 1.951
C -0.168 0.261 2.364
C 0.132 -0.729 1.436
C -0.136 -0.502 0.089
C 0.179 -1.499 -0.954
O 0.024 -1.355 -2.136
O 0.678 -2.662 -0.422
C 1.095 -3.589 -1.360
N 2.466 -3.236 -1.896
O 2.929 -4.057 -2.670
O 2.989 -2.204 -1.532
C -0.699 0.707 -0.325
H -1.380 4.996 0.538
H 0.022 4.176 0.454
H -2.661 3.029 0.497
H -1.633 3.032 -0.929
H -0.946 2.241 2.668
H 0.041 0.096 3.411
H 0.577 -1.661 1.748
H 0.453 -3.637 -2.234
H 1.207 -4.549 -0.874
H -0.885 0.859 -1.379

Harmonic vibrations (cm^-1): 25, 33, 41, 50, 97, 135, 157, 174, 249, 282, 292, 329, 350, 413, 431, 479, 496, 557, 574, 600, 678, 702, 720, 759, 794, 829, 851, 871, 917, 937, 958, 999, 1010, 1018, 1063, 1087, 1111, 1115, 1174, 1178, 1188, 1215, 1289, 1303, 1307, 1339, 1350, 1386, 1412, 1422, 1472, 1484, 1515, 1525, 1635, 1642, 1656, 1663, 1803, 3003, 3060, 3123, 3191, 3192, 3204, 3206, 3225, 3503, 3593
Zero-point energy: 505.1 kJ/mol
Entropy at 298.15 K (vibrations below 60 cm^-1 counted as 60): 496.1 J/(mol K)
Rotational constants (GHz): 1.592, 0.260, 0.246

**Nc1cccc(C(=O)OCO)c1, C8H9NO3**

21
Nc1cccc(C(=O)OCO)c1
N -2.591 2.307 -1.176
C -1.672 1.701 -0.322
C -1.607 2.064 1.027
C -0.735 1.418 1.892
C 0.090 0.396 1.438
C 0.024 0.032 0.094
C 0.876 -1.045 -0.465
O 0.844 -1.408 -1.622
O 1.699 -1.592 0.442
C 2.567 -2.603 -0.102
O 1.880 -3.736 -0.484
C -0.848 0.675 -0.779
H -2.351 2.254 -2.152
H -2.857 3.240 -0.910
H -2.249 2.854 1.395
H -0.701 1.716 2.930
H 0.769 -0.111 2.105
H 3.115 -2.154 -0.929
H 3.225 -2.866 0.717
H 1.398 -3.505 -1.285
H -0.875 0.362 -1.814

Harmonic vibrations (cm^-1): 43, 68, 124, 175, 183, 225, 289, 292, 314, 400, 434, 488, 529, 536, 547, 587, 622, 694, 696, 772, 821, 825, 902, 908, 920, 990, 992, 1014, 1073, 1088, 1117, 1138, 1144, 1186, 1274, 1312, 1326, 1349, 1354, 1421, 1462, 1502, 1521, 1530, 1639, 1655, 1673, 1754, 3073, 3175, 3175, 3192, 3200, 3230, 3572, 3676, 3796
Zero-point energy: 436.6 kJ/mol
Entropy at 298.15 K (vibrations below 60 cm^-1 counted as 60): 427.9 J/(mol K)
Rotational constants (GHz): 2.416, 0.489, 0.417

**Nc1cccc(C(=O)OC[N+](=O)[O-])c1, C8H8N2O4**

22
Nc1cccc(C(=O)OC[N+](=O)[O-])c1
N -2.566 -2.485 1.571
C -1.684 -1.412 1.474
C -1.497 -0.545 2.555
C -0.575 0.490 2.482
C 0.187 0.684 1.336
C 0.004 -0.183 0.261
C 0.772 -0.048 -0.994
O 0.639 -0.723 -1.978
O 1.709 0.951 -0.921
C 2.429 1.147 -2.085
N 1.644 1.968 -3.085
O 2.254 2.226 -4.109
O 0.512 2.302 -2.809
C -0.922 -1.221 0.324
H -3.320 -2.351 2.223
H -2.896 -2.836 0.688
H -2.079 -0.687 3.457
H -0.452 1.152 3.327
H 0.901 1.489 1.273
H 2.668 0.224 -2.603
H 3.310 1.732 -1.853
H -1.037 -1.873 -0.531

Harmonic vibrations (cm^-1): 30, 38, 49, 98, 150, 163, 224, 280, 293, 325, 344, 400, 434, 475, 529, 542, 560, 576, 615, 681, 691, 720, 766, 800, 817, 900, 908, 917, 919, 991, 1014, 1069, 1096, 1112, 1139, 1175, 1188, 1249, 1307, 1324, 1346, 1356, 1387, 1413, 1473, 1501, 1531, 1640, 1641, 1655, 1674, 1802, 3123, 3176, 3193, 3201, 3204, 3234, 3573, 3676
Zero-point energy: 428.9 kJ/mol
Entropy at 298.15 K (vibrations below 60 cm^-1 counted as 60): 464.4 J/(mol K)
Rotational constants (GHz): 1.933, 0.325, 0.301

**Nc1cccc(C(=O)OCc2ccccc2)c1, C14H13NO2**

30
Nc1cccc(C(=O)OCc2ccccc2)c1
N -3.315 -3.637 -1.507
C -2.019 -3.165 -1.292
C -0.953 -4.057 -1.151
C 0.344 -3.586 -0.994
C 0.608 -2.222 -0.979
C -0.455 -1.332 -1.124
C -0.257 0.141 -1.113
O -1.154 0.946 -1.191
O 1.039 0.480 -1.013
C 1.308 1.897 -0.938
C 1.208 2.391 0.475
C 2.285 2.227 1.346
C 2.196 2.654 2.665
C 1.027 3.253 3.123
C -0.049 3.423 2.259
C 0.040 2.992 0.940
C -1.757 -1.797 -1.280
H -3.489 -4.555 -1.132
H -4.039 -2.990 -1.245
H -1.144 -5.122 -1.166
H 1.154 -4.292 -0.881
H 1.612 -1.850 -0.853
H 0.616 2.422 -1.591
H 2.323 1.994 -1.314
H 3.194 1.763 0.986
H 3.036 2.523 3.332
H 0.956 3.587 4.148
H -0.959 3.888 2.612
H -0.800 3.103 0.268
H -2.556 -1.077 -1.391

Harmonic vibrations (cm^-1): 15, 28, 31, 74, 131, 142, 184, 224, 252, 268, 282, 357, 390, 409, 411, 436, 481, 512, 534, 550, 610, 628, 629, 683, 695, 709, 765, 770, 800, 817, 840, 861, 900, 907, 919, 941, 990, 990, 1004, 1006, 1009, 1015, 1020, 1050, 1088, 1108, 1124, 1140, 1174, 1185, 1200, 1244, 1264, 1290, 1322, 1340, 1346, 1352, 1368, 1408, 1491, 1497, 1501, 1530, 1534, 1635, 1640, 1655, 1656, 1672, 1769, 3090, 3150, 3172, 3173, 3183, 3192, 3193, 3197, 3202, 3209, 3232, 3571, 3674
Zero-point energy: 634.2 kJ/mol
Entropy at 298.15 K (vibrations below 60 cm^-1 counted as 60): 502.7 J/(mol K)
Rotational constants (GHz): 1.076, 0.215, 0.207

**O=C(O)COC(=O)c1cccc(C(=O)O)c1, C10H8O6**

24
O=C(O)COC(=O)c1cccc(C(=O)O)c1
O -0.473 -0.418 3.523
C -0.683 0.754 3.638
O -1.122 1.340 4.767
C -0.472 1.798 2.565
O -0.091 1.198 1.344
C -1.100 0.568 0.703
O -2.237 0.582 1.098
C -0.644 -0.111 -0.535
C -1.604 -0.755 -1.313
C -1.231 -1.403 -2.483
C 0.100 -1.409 -2.877
C 1.061 -0.768 -2.096
C 2.470 -0.805 -2.559
O 2.845 -1.352 -3.565
O 3.312 -0.155 -1.732
C 0.694 -0.118 -0.921
H -1.228 0.638 5.421
H 0.348 2.448 2.859
H -1.382 2.384 2.455
H -2.633 -0.737 -0.985
H -1.976 -1.902 -3.086
H 0.416 -1.905 -3.783
H 4.189 -0.245 -2.124
H 1.438 0.374 -0.315

Harmonic vibrations (cm^-1): 24, 37, 47, 58, 100, 107, 143, 186, 221, 291, 308, 351, 366, 422, 433, 463, 498, 510, 545, 601, 636, 642, 657, 688, 698, 744, 789, 799, 846, 879, 891, 953, 978, 1018, 1018, 1050, 1057, 1097, 1122, 1154, 1178, 1182, 1213, 1301, 1303, 1324, 1345, 1349, 1400, 1440, 1462, 1469, 1525, 1641, 1653, 1789, 1801, 1848, 3092, 3152, 3198, 3211, 3218, 3240, 3775, 3779
Zero-point energy: 456.5 kJ/mol
Entropy at 298.15 K (vibrations below 60 cm^-1 counted as 60): 504.2 J/(mol K)
Rotational constants (GHz): 1.094, 0.257, 0.221